Computed conformers (gas phase, atoms numbered as in the SMILES, hydrogens last, ±0.1 kcal/mol):

**C/C=C/C=C\C=C\C(=O)O**

conformer: shape | relative energy (kcal/mol)
1: C2-C3-C4-C5 -180°; C4-C5-C6-C7 180°; C6-C7-C8-O9 0°; C7-C8-O10-H20 180° | 0.00
2: C2-C3-C4-C5 180°; C4-C5-C6-C7 180°; C6-C7-C8-O9 -180°; C7-C8-O10-H20 180° | 0.43
3: C2-C3-C4-C5 -41°; C4-C5-C6-C7 173°; C6-C7-C8-O9 1°; C7-C8-O10-H20 180° | 3.15
4: C2-C3-C4-C5 42°; C4-C5-C6-C7 -174°; C6-C7-C8-O9 179°; C7-C8-O10-H20 -180° | 3.57
5: C2-C3-C4-C5 176°; C4-C5-C6-C7 -37°; C6-C7-C8-O9 -1°; C7-C8-O10-H20 -180° | 3.57

**C=Cc1ccncc1[C@H](C)c1ccc(C=O)c(OC)c1**

1: C1-C2-C3-C4 -34°; C7-C8-C9-C10 17°; C8-C9-C11-C12 -145°; C13-C14-C15-O16 1°; C14-C17-O18-C19 180° | 0.00
2: C1-C2-C3-C4 -26°; C7-C8-C9-C10 -102°; C8-C9-C11-C12 139°; C13-C14-C15-O16 0°; C14-C17-O18-C19 -178° | 1.19
3: C1-C2-C3-C4 36°; C7-C8-C9-C10 -111°; C8-C9-C11-C12 -49°; C13-C14-C15-O16 -1°; C14-C17-O18-C19 179° | 1.43

**c1coc([C@H]2O[C@H]2C2CCC2)c1**

1: O3-C4-C5-O6 178°; O6-C7-C8-C9 -88° | 0.00
2: O3-C4-C5-O6 179°; O6-C7-C8-C9 -180° | 0.78
3: O3-C4-C5-O6 -143°; O6-C7-C8-C9 -77° | 0.92
4: O3-C4-C5-O6 -175°; O6-C7-C8-C9 91° | 2.05
5: O3-C4-C5-O6 -122°; O6-C7-C8-C9 -77° | 2.61